Computed positions (Å), relaxed molecules. Atoms in no particular order

Positions:
C1 1.538 -1.157 0.393
C2 0.389 -0.231 0.058
N3 0.606 1.080 0.100
H4 2.957 0.267 0.593
H5 1.138 -1.985 0.976
C6 -1.777 -0.043 -0.602
S7 -3.302 -0.780 -1.053
N8 2.667 -0.570 1.083
H9 -2.497 1.992 -0.837
C10 -0.436 1.857 -0.225
H11 1.883 -1.592 -0.548
N12 -0.759 -0.834 -0.281
H13 -0.267 2.925 -0.190
H14 -2.851 -2.028 -0.882
H15 2.376 -0.254 1.999
C16 -1.667 1.350 -0.586

Bonds of each atom but hydrogen, with their lengths:
C1: C2 1.513, H5 1.089, N8 1.448, H11 1.093
C2: C1 1.513, N3 1.330, N12 1.340
N3: C2 1.330, C10 1.340
C6: S7 1.753, N12 1.329, C16 1.397
S7: C6 1.753, H14 1.338
N8: C1 1.448, H4 1.012, H15 1.012
C10: N3 1.340, H13 1.082, C16 1.379
N12: C2 1.340, C6 1.329
C16: C6 1.397, H9 1.079, C10 1.379

Aromatic bonds: C2:N3, C2:N12, N3:C10, C6:N12, C6:C16, C10:C16

SMILES: NCc1nccc(S)n1

Atoms in the order of the SMILES: N8, C1, C2, N3, C10, C16, C6, S7, N12

---

Positions:
C1 -1.956 -1.013 -0.649
O2 1.403 2.087 -1.765
H3 3.279 -0.950 3.491
H4 -4.377 -1.280 -2.962
N5 2.393 -0.480 3.573
H6 -3.746 -2.305 -0.624
H7 -1.502 -1.282 0.292
C8 -1.418 -0.088 -1.506
C9 1.387 -0.678 0.028
C10 0.251 1.520 -2.179
S11 -2.383 0.116 -2.925
N12 -0.224 0.620 -1.272
H13 0.631 1.455 3.153
H14 -0.531 1.924 1.019
C15 0.468 0.360 -0.044
C16 1.781 -0.177 2.359
C17 2.039 -0.946 1.222
O18 -0.281 1.790 -3.231
H19 1.586 -1.273 -0.852
C20 0.193 1.123 1.082
H21 2.443 0.290 4.219
C22 -3.167 -1.562 -1.149
C23 -3.515 -1.045 -2.360
H24 2.753 -1.758 1.277
C25 0.846 0.859 2.276
H26 1.646 2.692 -2.474

Bonds of each atom but hydrogen, with their lengths:
C1: H7 1.079, C8 1.371, C22 1.421
O2: C10 1.349, H26 0.963
N5: H3 1.006, C16 1.393, H21 1.006
C8: C1 1.371, S11 1.728, N12 1.408
C9: C15 1.388, C17 1.387, H19 1.081
C10: O2 1.349, N12 1.363, O18 1.209
S11: C8 1.728, C23 1.717
N12: C8 1.408, C10 1.363, C15 1.433
C15: C9 1.388, N12 1.433, C20 1.388
C16: N5 1.393, C17 1.397, C25 1.398
C17: C9 1.387, C16 1.397, H24 1.083
O18: C10 1.209
C20: H14 1.082, C15 1.388, C25 1.386
C22: C1 1.421, H6 1.078, C23 1.362
C23: H4 1.077, S11 1.717, C22 1.362
C25: H13 1.082, C16 1.398, C20 1.386

Double bond: C10=O18
Aromatic bonds: C1:C8, C1:C22, C8:S11, C9:C15, C9:C17, S11:C23, C15:C20, C16:C17, C16:C25, C20:C25, C22:C23

SMILES: Nc1ccc(N(C(=O)O)c2cccs2)cc1

Atoms in the order of the SMILES: N5, C16, C17, C9, C15, N12, C10, O18, O2, C8, C1, C22, C23, S11, C20, C25

---

Positions:
C1 -0.887 -1.102 1.027
H2 -1.524 -1.955 0.791
N3 0.014 -1.814 -1.026
H4 1.403 0.605 -1.981
H5 -2.150 0.454 0.232
H6 -1.126 1.976 1.272
H7 0.840 -2.371 -2.599
C8 0.157 -1.001 -0.048
H9 -0.394 -1.302 1.981
C10 0.202 1.939 -0.937
O11 -1.001 1.183 1.798
N12 -0.724 2.629 -0.870
C13 1.360 1.050 -0.990
H14 2.240 -0.627 -0.026
H15 1.299 0.400 1.069
O16 1.063 -1.689 -1.961
C17 -1.752 0.137 1.197
C18 1.321 -0.052 0.082
H19 -2.597 -0.115 1.843
H20 2.254 1.658 -0.853

Bonds of each atom but hydrogen, with their lengths:
C1: H2 1.090, C8 1.502, H9 1.092, C17 1.521
N3: C8 1.280, O16 1.411
C8: C1 1.502, N3 1.280, C18 1.507
C10: N12 1.157, C13 1.461
O11: H6 0.960, C17 1.421
N12: C10 1.157
C13: H4 1.087, C10 1.461, C18 1.538, H20 1.090
O16: N3 1.411, H7 0.960
C17: C1 1.521, H5 1.091, O11 1.421, H19 1.093
C18: C8 1.507, C13 1.538, H14 1.089, H15 1.086

Double bond: N3=C8
Triple bond: C10#N12

C8=N3 E: C1 and O16 on opposite sides

SMILES: N#CCC/C(CCO)=N\O

Atoms in the order of the SMILES: N12, C10, C13, C18, C8, C1, C17, O11, N3, O16